Deprotonation enthalpies (calculated, isolated molecules, 298.15 K, ±0.02 eV)

N#CCC(O)(O)c1ccc([N+](=O)[O-])cc1

| ion formed | atom | deprotonation enthalpy (eV) |
| --- | --- | --- |
| N#CCC([O-])(O)c1ccc([N+](=O)[O-])cc1 | O | 14.549 |
| N#C[CH-]C(O)(O)c1ccc([N+](=O)[O-])cc1 | C | 15.058 |

O=C(O)C(=O)CC(F)F

| ion formed | atom | deprotonation enthalpy (eV) |
| --- | --- | --- |
| O=C(O)C(=O)[CH-]C(F)F | C | 14.138 |
| O=C([O-])C(=O)CC(F)F | O | 14.192 |